Heats of reaction (calculated, gas phase, 298.15 K, from a machine-learned potential, ±0.5 kcal/mol):

reaction,type,ΔH (kcal/mol),Gibbs energy of reaction (kcal/mol)
NC(=O)COO + C (methane) = CCOO + NC=O (formamide),exchange of groups with methane,7.9,5.5
NC(=O)COO + ClCl (chlorine) = NC(=O)C(Cl)OO + Cl (hydrogen chloride),chlorination of a saturated carbon,-29.0,-27.4
NCCOO + ClCl (chlorine) = NCC(Cl)OO + Cl (hydrogen chloride),chlorination of a saturated carbon,-32.9,-33.0
NCCOO = NCC=O + O (water),loss of water from the hydroperoxide,-57.3,-69.3
O=C(O)CCOO = CCOO + O=C=O (carbon dioxide),loss of carbon dioxide,-7.2,-18.7
O=C(O)CCOO + C (methane) = CCC(=O)O (propionic acid) + COO (methyl hydroperoxide),exchange of groups with methane,4.8,1.5
O=C(O)COO + CO (methanol) = COC(=O)COO + O (water),esterification with methanol,-5.3,-4.1
O=C(O)COO = O=CC(=O)O + O (water),loss of water from the hydroperoxide,-51.6,-62.6